Tautomeric equilibria (computed, gas phase, 298.15 K, machine-learned potential, ±1.5 kJ/mol):

tautomer A: tautomer B, ΔH (A to B) (kJ/mol), ΔG (A to B) (kJ/mol), B at equilibrium (%)
CSC1=C(O)OC1: CSC1COC1=O, -121, -118, >99
C[Si](C)(C)C1=C(O)OC1: C[Si](C)(C)C1COC1=O, -120, -118, >99
Cc1ccc(C2=C(O)OC2)cc1: Cc1ccc(C2COC2=O)cc1, -113, -110, >99
N#CCC1=C(O)OC1: N#CCC1COC1=O, -125, -125, >99
N#Cc1ccc(C2=C(O)OC2)cc1: N#Cc1ccc(C2COC2=O)cc1, -103, -101, >99
NC(O)=C1COC1=O: NC(=O)C1COC1=O, -72, -72, >99
N=C(O)C1COC1=O: NC(=O)C1COC1=O, -58, -58, >99
N=C(O)C1=C(O)OC1: NC(=O)C1COC1=O, -158, -158, >99